Geometry, computed (gas phase, Å, at the energy minimum)

**O[C@H]1[C@H]2CCC[C@@H]12, C6H10O**

17
C6H10O
O -0.345 0.858 1.817
C 0.437 -0.245 1.451
C -0.077 -1.174 0.404
C -1.197 -0.694 -0.496
C -0.755 0.675 -1.040
C 0.782 0.693 -0.940
C 1.148 -0.316 0.128
H 0.248 1.572 2.057
H 0.946 -0.718 2.283
H 0.012 -2.233 0.592
H -2.151 -0.629 0.026
H -1.314 -1.413 -1.308
H -1.093 0.833 -2.063
H -1.173 1.464 -0.423
H 1.160 1.693 -0.724
H 1.233 0.375 -1.882
H 2.141 -0.743 0.119

Rotational constants (GHz): 3.866, 2.700, 2.629

**NC(=O)c1cc(/C=C/c2n[nH]nc2C(=O)O)c(N)c(C(F)F)n1, C12H10F2N6O3**

33
C12H10F2N6O3
N -3.816 -0.051 -3.759
C -3.394 0.507 -2.604
O -3.949 1.444 -2.056
C -2.160 -0.116 -2.028
C -1.638 0.381 -0.842
C -0.494 -0.187 -0.301
C 0.115 0.275 0.945
C 0.143 1.548 1.356
C 0.818 1.991 2.568
N 0.405 3.110 3.172
N 1.222 3.228 4.206
N 2.146 2.312 4.344
C 1.923 1.495 3.307
C 2.834 0.364 3.055
O 2.768 -0.388 2.111
O 3.780 0.259 3.995
C 0.113 -1.260 -0.987
N 1.239 -1.862 -0.491
C -0.508 -1.694 -2.173
C 0.037 -2.836 -2.974
F 1.336 -2.605 -3.334
F 0.055 -3.985 -2.244
N -1.607 -1.142 -2.678
H -4.643 0.308 -4.195
H -3.315 -0.831 -4.141
H -2.153 1.194 -0.349
H 0.613 -0.474 1.543
H -0.347 2.330 0.789
H 1.141 3.993 4.853
H 4.326 -0.495 3.739
H 1.746 -2.476 -1.102
H 1.812 -1.338 0.149
H -0.549 -3.000 -3.875

Rotational constants (GHz): 0.381, 0.134, 0.101

**O=C(c1ccccc1)c1nc2nccnc2s1, C12H7N3OS**

24
C12H7N3OS
O 2.246 -1.693 0.190
C 1.430 -0.813 -0.020
C 1.791 0.429 -0.748
C 3.158 0.663 -0.939
C 3.584 1.782 -1.635
C 2.648 2.671 -2.159
C 1.290 2.439 -1.978
C 0.855 1.324 -1.270
C 0.047 -1.060 0.503
N -0.939 -0.218 0.543
C -2.032 -0.820 1.120
N -3.198 -0.197 1.295
C -4.138 -0.941 1.865
C -3.932 -2.274 2.254
N -2.774 -2.906 2.086
C -1.833 -2.159 1.516
S -0.221 -2.659 1.158
H 3.867 -0.044 -0.533
H 4.640 1.961 -1.774
H 2.978 3.542 -2.707
H 0.565 3.128 -2.387
H -0.198 1.155 -1.119
H -5.100 -0.475 2.026
H -4.733 -2.836 2.714

Rotational constants (GHz): 1.153, 0.238, 0.198

**C=C[C@@H](S/C=C/c1ccccc1)c1cccs1, C15H14S2**

31
C15H14S2
C 0.164 3.513 2.542
C 0.272 2.521 1.662
C 1.469 2.317 0.786
S 2.255 0.699 1.146
C 1.040 -0.377 0.501
C 0.710 -1.531 1.098
C -0.213 -2.526 0.544
C -0.737 -3.508 1.389
C -1.648 -4.446 0.918
C -2.048 -4.421 -0.412
C -1.520 -3.458 -1.270
C -0.608 -2.525 -0.800
C 1.136 2.467 -0.671
C -0.016 2.964 -1.216
C 0.010 2.990 -2.639
C 1.183 2.512 -3.143
S 2.256 2.017 -1.901
H 0.953 4.244 2.665
H -0.712 3.616 3.166
H -0.525 1.794 1.550
H 2.246 3.031 1.067
H 0.610 -0.085 -0.450
H 1.131 -1.755 2.072
H -0.430 -3.528 2.427
H -2.045 -5.195 1.590
H -2.756 -5.148 -0.783
H -1.813 -3.443 -2.310
H -0.187 -1.801 -1.484
H -0.845 3.307 -0.616
H -0.804 3.343 -3.253
H 1.472 2.413 -4.176

Rotational constants (GHz): 0.584, 0.210, 0.181

**C=C[C@@H](S/C=C\c1ccccc1)c1cccs1, C15H14S2**

31
C15H14S2
C 2.354 -1.437 2.894
C 2.025 -0.264 2.356
C 1.921 -0.038 0.881
S 0.193 0.344 0.385
C -0.592 -1.138 0.872
C -1.783 -1.602 0.455
C -2.719 -1.015 -0.503
C -3.634 -1.862 -1.141
C -4.531 -1.374 -2.080
C -4.542 -0.018 -2.393
C -3.657 0.840 -1.750
C -2.757 0.350 -0.811
C 2.768 1.096 0.398
C 3.781 1.038 -0.519
C 4.391 2.301 -0.752
C 3.824 3.294 -0.007
S 2.551 2.705 0.974
H 2.419 -1.565 3.965
H 2.577 -2.296 2.273
H 1.803 0.590 2.986
H 2.226 -0.938 0.344
H -0.033 -1.714 1.599
H -2.081 -2.560 0.864
H -3.629 -2.917 -0.899
H -5.222 -2.049 -2.565
H -5.240 0.367 -3.123
H -3.671 1.898 -1.972
H -2.104 1.043 -0.301
H 4.075 0.120 -1.007
H 5.206 2.463 -1.439
H 4.080 4.340 0.013

Rotational constants (GHz): 0.752, 0.180, 0.156

**CS(=O)(=O)[C@@H](N)C(=O)NCN, C4H11N3O3S**

22
C4H11N3O3S
C 1.156 2.471 1.066
S -0.359 1.629 1.373
O -1.298 1.935 0.329
O -0.727 1.862 2.743
C -0.053 -0.163 1.264
N -1.275 -0.836 1.634
C 0.448 -0.544 -0.125
O 1.398 0.040 -0.631
N -0.211 -1.548 -0.718
C 0.176 -1.998 -2.055
N -0.097 -1.072 -3.121
H 0.921 3.524 1.204
H 1.487 2.252 0.058
H 1.886 2.147 1.802
H 0.736 -0.389 1.982
H -2.060 -0.406 1.155
H -1.441 -0.726 2.626
H -0.936 -2.005 -0.189
H 1.246 -2.194 -2.045
H -0.349 -2.931 -2.237
H -1.077 -0.828 -3.146
H 0.429 -0.221 -2.970

Rotational constants (GHz): 1.836, 0.605, 0.547